Calculated conformers (isolated molecules, atoms numbered as in the SMILES, hydrogens last, from a machine-learned potential, ±0.004 eV)

CCNS(=O)(=O)c1cccc(Br)c1

conformer,shape,ΔE (eV)
1,C1-C2-N3-S4 170°; C2-N3-S4-O5 -51°; N3-S4-C7-C8 88°,0.000
2,C1-C2-N3-S4 -170°; C2-N3-S4-O5 51°; N3-S4-C7-C8 92°,0.002
3,C1-C2-N3-S4 177°; C2-N3-S4-O5 162°; N3-S4-C7-C8 -77°,0.040
4,C1-C2-N3-S4 86°; C2-N3-S4-O5 -158°; N3-S4-C7-C8 78°,0.042

COC(Cc1ccco1)(OC)C(N)=O

conformer,shape,ΔE (eV)
1,C1-O2-C3-C4 -60°; O2-C3-C4-C5 -45°; C3-C4-C5-C6 120°; O2-C3-O10-C11 66°; O2-C3-C12-N13 -3°,0.000
2,C1-O2-C3-C4 -171°; O2-C3-C4-C5 -176°; C3-C4-C5-C6 22°; O2-C3-O10-C11 62°; O2-C3-C12-N13 116°,0.018
3,C1-O2-C3-C4 -171°; O2-C3-C4-C5 -56°; C3-C4-C5-C6 66°; O2-C3-O10-C11 54°; O2-C3-C12-N13 128°,0.050
4,C1-O2-C3-C4 63°; O2-C3-C4-C5 53°; C3-C4-C5-C6 86°; O2-C3-O10-C11 176°; O2-C3-C12-N13 20°,0.068
5,C1-O2-C3-C4 -63°; O2-C3-C4-C5 -44°; C3-C4-C5-C6 123°; O2-C3-O10-C11 -176°; O2-C3-C12-N13 -17°,0.136

CS(=O)(=O)[C@@H]1C(=O)OC[C@H]1F

conformer,shape,ΔE (eV)
1,C1-S2-C5-C6 -63°,0.000
2,C1-S2-C5-C6 -169°,0.204
3,C1-S2-C5-C6 33°,0.267
4,C1-S2-C5-C6 176°,0.279

CS(=O)(=O)OCc1ccc(Cl)cc1

conformer,shape,ΔE (eV)
1,C1-S2-O5-C6 94°; S2-O5-C6-C7 -75°; O5-C6-C7-C8 109°,0.000
2,C1-S2-O5-C6 -179°; S2-O5-C6-C7 -180°; O5-C6-C7-C8 89°,0.059
3,C1-S2-O5-C6 -177°; S2-O5-C6-C7 -174°; O5-C6-C7-C8 81°,0.060
4,C1-S2-O5-C6 175°; S2-O5-C6-C7 -121°; O5-C6-C7-C8 71°,0.062
5,C1-S2-O5-C6 -179°; S2-O5-C6-C7 120°; O5-C6-C7-C8 -73°,0.063

COC(=O)CO[SiH2]C(F)(F)F

conformer,shape,ΔE (eV)
1,C1-O2-C3-O4 0°; O2-C3-C5-O6 180°; C3-C5-O6-Si7 4°; C5-O6-Si7-C8 175°; O6-Si7-C8-F9 -62°,0.000
2,C1-O2-C3-O4 2°; O2-C3-C5-O6 -172°; C3-C5-O6-Si7 -48°; C5-O6-Si7-C8 -41°; O6-Si7-C8-F9 63°,0.085
3,C1-O2-C3-O4 3°; O2-C3-C5-O6 -9°; C3-C5-O6-Si7 59°; C5-O6-Si7-C8 32°; O6-Si7-C8-F9 -65°,0.153
4,C1-O2-C3-O4 -3°; O2-C3-C5-O6 -2°; C3-C5-O6-Si7 -92°; C5-O6-Si7-C8 65°; O6-Si7-C8-F9 -176°,0.159
5,C1-O2-C3-O4 -1°; O2-C3-C5-O6 179°; C3-C5-O6-Si7 95°; C5-O6-Si7-C8 -59°; O6-Si7-C8-F9 -68°,0.166

O=C(O)CC(=O)C(=O)C(F)F

conformer,shape,ΔE (eV)
1,O1-C2-O3-H12 0°; O1-C2-C4-C5 -10°; C2-C4-C5-O6 111°; C4-C5-C7-O8 -6°; C5-C7-C9-F10 -167°,0.000
2,O1-C2-O3-H12 0°; O1-C2-C4-C5 2°; C2-C4-C5-O6 -121°; C4-C5-C7-O8 25°; C5-C7-C9-F10 62°,0.003
3,O1-C2-O3-H12 0°; O1-C2-C4-C5 5°; C2-C4-C5-O6 119°; C4-C5-C7-O8 -28°; C5-C7-C9-F10 75°,0.026
4,O1-C2-O3-H12 -1°; O1-C2-C4-C5 162°; C2-C4-C5-O6 125°; C4-C5-C7-O8 -17°; C5-C7-C9-F10 -66°,0.038
5,O1-C2-O3-H12 -1°; O1-C2-C4-C5 157°; C2-C4-C5-O6 116°; C4-C5-C7-O8 6°; C5-C7-C9-F10 71°,0.042